Conformers (calculated, isolated molecules, atoms numbered as in the SMILES, hydrogens last, machine-learned potential, ±0.1 kcal/mol)

**CC#CC[C@H](Br)[C@@H]1CO1**

conformer: shape | energy above the lowest (kcal/mol)
1: C3-C4-C5-Br6 -174°; C4-C5-C7-C8 -94° | 0.00
2: C3-C4-C5-Br6 -174°; C4-C5-C7-C8 -94° | 0.02
3: C3-C4-C5-Br6 -70°; C4-C5-C7-C8 25° | 0.81
4: C3-C4-C5-Br6 -173°; C4-C5-C7-C8 141° | 0.91
5: C3-C4-C5-Br6 67°; C4-C5-C7-C8 -90° | 0.95

**CS(=O)(=O)C(=S)CCC#N**

1: C1-S2-C5-S6 -6°; S2-C5-C7-C8 -85°; C5-C7-C8-C9 -59° | 0.00
2: C1-S2-C5-S6 -2°; S2-C5-C7-C8 -94°; C5-C7-C8-C9 -178° | 0.44
3: C1-S2-C5-S6 51°; S2-C5-C7-C8 113°; C5-C7-C8-C9 -53° | 2.19

**CS(=O)(=O)c1ccc2ccc(Br)cc2n1**

conformer: shape; energy above the lowest (kcal/mol)
1: C1-S2-C5-C6 145°; 0.00
2: C1-S2-C5-C6 0°; 5.90

**CN1C[C@H](C#CC(F)F)C[C@H](OC(F)(F)F)CC[C@H]1N**

conformer: shape | energy above the lowest (kcal/mol)
1: C10-C11-O12-C13 121°; C11-O12-C13-F14 -61°; C18-C19-N20-H36 -40° | 0.00
2: C10-C11-O12-C13 112°; C11-O12-C13-F14 61°; C18-C19-N20-H36 -40° | 0.01
3: C10-C11-O12-C13 112°; C11-O12-C13-F14 61°; C18-C19-N20-H36 -87° | 0.76
4: C10-C11-O12-C13 168°; C11-O12-C13-F14 84°; C18-C19-N20-H36 62° | 1.11
5: C10-C11-O12-C13 -48°; C11-O12-C13-F14 -43°; C18-C19-N20-H36 -176° | 2.81